Interaction energies, computed (isolated molecules, molecules kept rigid in the shapes that they have in contact, zero with the same shapes far apart, ±0.1 kcal/mol):

C=C(C)C(C)=N and NC=O (formamide), N···H

distance (Å): energy (kcal/mol)
- 1.62: -4.2
- 1.82: -8.2
- 2.02: -9.1
- 2.22: -8.6
- 2.42: -7.5
- 2.72: -5.7
- 3.02: -4.2
- 3.52: -2.5
- 4.02: -1.4
- 5.02: -0.5
- 6.02: -0.2
- 8.02: 0.0

C/N=C(/C)Br and C1CCOC1 (tetrahydrofuran), Br···C

- 3.45: -2.9
- 3.65: -4.1
- 3.85: -4.4
- 4.05: -4.2
- 4.25: -3.8
- 4.55: -3.0
- 4.85: -2.3
- 5.35: -1.4
- 5.85: -0.9
- 6.85: -0.4
- 7.85: -0.2
- 9.85: -0.1

O=CC[C@@H](O)Cl and CSC (dimethyl sulfide), H···S

- 1.86: -4.3
- 2.06: -8.4
- 2.26: -9.3
- 2.46: -8.8
- 2.66: -7.7
- 2.96: -5.9
- 3.26: -4.4
- 3.76: -2.6
- 4.26: -1.6
- 5.26: -0.7
- 6.26: -0.3
- 8.26: -0.1

CS(C)(=O)=O (dimethyl sulfone) and c1ccc2[nH]ccc2c1 (indole), S···N

- 3.31: -5.1
- 3.51: -9.3
- 3.71: -10.2
- 3.91: -9.7
- 4.11: -8.6
- 4.41: -6.8
- 4.71: -5.3
- 5.21: -3.5
- 5.71: -2.3
- 6.71: -1.2
- 7.71: -0.7
- 9.71: -0.3